# Computed isomers (gas phase, 298.15 K)

## C12H12N2O (±0.2 kcal/mol)

isomer: ΔH relative to the lowest isomer listed (kcal/mol)
CN/C(=C/c1ccccc1)c1ccon1: 0.0
CN/C(=C\c1ccccc1)c1ccon1: 0.4

## C6H9F3O2 (±0.2 kcal/mol)

O[C@@H]1CC[C@@H](OC(F)(F)F)C1: 0.0
O[C@@H]1CC[C@H](OC(F)(F)F)C1: 0.3

## C12H13NO2 (±0.2 kcal/mol)

CC(=O)C/C=C/C=N/Oc1ccccc1: 0.0
CC(=O)C/C=C/C=N\Oc1ccccc1: 0.8
CC(=O)C/C=C\C=N\Oc1ccccc1: 1.8
CC(=O)C/C=C\C=N/Oc1ccccc1: 2.8

## C4H6N2O (±0.17 kcal/mol)

N#CC[C@@H]1O[C@H]1N: 0.0
N#CC[C@@H]1O[C@@H]1N: 1.6

## C14H18N4O2 (±0.9 kcal/mol)

CC(C)(C)[C@@H]1CC[C@H](C(=O)O)c2cc3nn[nH]c3nc21: 0.0
CC(C)N(C(=O)CNCc1ncno1)c1ccccc1: 26.8
CNCc1ccc(NC(C)=O)c([C@@H](C)c2conn2)c1: 37.4
C[C@@H](c1n[nH]nc1/C=N/O)[C@@H]1CCCCc2ccoc21: 62.9
CCO[C@@H]1CN[C@@H]1/N=N/c1ccc(C#N)cc1CCO: 70.7

## C8H11NO (±0.2 kcal/mol)

N#CC[C@@H]1CC[C@H](C=O)C1: 0.0
N#CC[C@@H]1CC[C@@H](C=O)C1: 0.2